Calculated positions (Å), displacements from the relaxed shape (Å), forces (kJ/mol/Å, ±0.9) and work on the way back, half of force times distance (kJ/mol), distorted molecules. Atoms in the order of the SMILES, hydrogens last

CC(C)(C)/C=N/C(=O)CCCl

atom x y z dx dy dz Fx Fy Fz work
C1 1.463 -0.384 1.839 -0.054 0.073 0.127 306.1 -167.6 -573.7 50.8
C2 0.331 0.462 1.353 0.020 0.013 -0.094 -267.0 79.8 355.9 18.9
C3 0.516 1.839 2.090 -0.039 0.019 0.004 20.2 179.0 -851.3 0.4
C4 -1.036 -0.258 2.061 -0.077 -0.081 0.059 352.1 -78.8 -423.3 22.9
C5 0.136 0.714 -0.145 -0.087 0.053 -0.110 1304.5 306.6 1136.5 111.1
N6 -0.758 0.342 -0.707 0.033 -0.001 0.025 -1164.7 -312.2 -709.5 27.9
C7 -0.794 0.713 -2.029 -0.057 0.059 0.078 7.5 106.7 -147.4 2.8
O8 -0.643 1.811 -2.526 -0.085 0.038 -0.003 -19.7 -10.4 108.5 -0.5
C9 -0.990 -0.432 -2.840 0.040 0.091 0.170 -270.6 -350.8 -619.0 74.0
C10 -0.438 -1.746 -2.576 -0.054 0.065 -0.024 219.9 -79.4 416.5 13.5
Cl11 1.381 -1.582 -2.598 -0.018 0.064 -0.090 -14.6 -48.9 -12.6 0.9
H12 2.497 -0.074 1.160 0.064 -0.052 -0.150 -212.9 -27.0 254.1 25.2
H13 1.356 -1.350 1.246 -0.021 0.088 -0.010 -10.8 43.4 109.7 -1.5
H14 1.600 -0.650 2.873 -0.048 -0.058 0.087 6.7 63.2 25.9 0.9
H15 0.699 1.692 3.006 -0.001 -0.013 -0.154 83.3 -92.0 685.2 52.2
H16 -0.233 2.595 1.847 0.061 0.112 -0.075 -48.2 -39.2 49.6 5.5
H17 1.439 2.379 1.675 -0.007 0.084 0.002 -75.8 -92.3 40.6 3.6
H18 -1.063 -1.218 1.360 0.075 -0.063 -0.198 -42.6 153.5 206.0 26.8
H19 -0.705 -0.384 3.080 0.163 -0.088 -0.001 -83.8 -17.2 22.2 6.1
H20 -1.783 0.421 1.735 0.043 -0.026 -0.056 -120.3 25.4 66.1 4.8
H21 1.075 1.178 -0.400 -0.028 0.067 0.106 14.9 76.4 -157.2 6.0
H22 -2.039 -0.892 -2.957 0.075 -0.224 0.056 33.3 190.5 52.9 18.6
H23 -0.719 -0.355 -3.967 -0.001 -0.099 0.050 -42.5 109.3 176.6 1.0
H24 -0.767 -2.520 -3.214 -0.164 0.107 0.017 -1.1 -48.6 -98.2 3.3
H25 -0.658 -2.086 -1.515 0.037 -0.012 0.031 25.8 30.8 -114.1 1.5

Sum of the work: 476.6 kJ/mol. Energy above the relaxed shape: 465.3 kJ/mol

C[S@](=O)CC[C@H](Br)CN

atom x y z dx dy dz Fx Fy Fz work
C1 -2.915 -0.296 0.578 0.000 0.000 0.000 -26.8 23.0 15.8 0.0
S2 -1.470 0.059 1.581 0.000 0.000 0.000 -41.2 2.3 -30.8 0.0
O3 -1.037 1.435 1.210 0.000 0.000 0.000 3.3 -9.8 3.7 0.0
C4 -0.411 -1.081 0.710 -0.090 -0.003 -0.062 354.6 59.7 259.4 24.1
C5 -0.021 -0.703 -0.681 0.000 0.000 0.000 -50.3 8.1 -93.5 0.0
C6 1.450 -0.456 -0.970 0.000 0.000 0.000 2.8 -5.2 21.4 0.0
Br7 2.497 -2.062 -0.545 0.000 0.000 0.000 -1.5 1.2 0.8 0.0
C8 2.045 0.729 -0.224 0.000 0.000 0.000 2.8 1.3 -1.4 0.0
N9 1.335 1.933 -0.633 0.000 0.000 0.000 0.9 1.8 -1.0 0.0
H10 -2.684 -0.130 -0.471 0.000 0.000 0.000 2.0 1.0 1.1 0.0
H11 -3.232 -1.322 0.757 0.000 0.000 0.000 1.2 -0.7 0.6 0.0
H12 -3.689 0.396 0.901 0.000 0.000 0.000 -6.4 -3.2 -5.2 0.0
H13 -0.740 -2.078 0.877 0.000 0.000 0.000 -57.0 -76.1 -12.1 0.0
H14 0.573 -1.039 1.392 0.000 0.000 0.000 -183.8 -8.1 -125.4 0.0
H15 -0.394 -1.475 -1.351 0.000 0.000 0.000 4.8 7.4 -22.6 0.0
H16 -0.526 0.232 -0.939 0.000 0.000 0.000 3.0 1.5 -15.6 0.0
H17 1.591 -0.312 -2.037 0.000 0.000 0.000 -5.3 -1.1 2.1 0.0
H18 3.094 0.813 -0.504 0.000 0.000 0.000 -1.5 -0.9 0.6 0.0
H19 2.014 0.541 0.854 0.000 0.000 0.000 -0.7 -1.0 1.2 0.0
H20 0.511 2.062 -0.056 0.000 0.000 0.000 -0.3 0.3 0.3 0.0
H21 1.922 2.746 -0.514 0.000 0.000 0.000 -0.4 -1.9 0.6 0.0

Sum of the work: 24.1 kJ/mol. Energy above the relaxed shape: 25.9 kJ/mol

O=C(C[SiH3])/N=C\[SiH3]

atom x y z dx dy dz Fx Fy Fz work
O1 -0.681 1.062 0.407 0.029 0.000 0.020 -85.2 61.1 20.9 1.0
C2 -0.213 0.139 -0.200 -0.023 -0.003 0.012 147.7 -59.4 -40.0 1.8
C3 -0.669 -0.419 -1.497 0.032 0.002 -0.010 -172.8 51.4 145.3 3.4
Si4 -1.821 -1.862 -1.200 0.018 0.037 -0.011 -71.9 -66.0 31.1 2.0
N5 0.946 -0.556 0.287 -0.005 -0.008 -0.014 45.8 48.8 84.6 0.9
C6 1.678 0.146 1.106 -0.007 0.002 0.012 1.9 -95.7 -63.9 0.5
Si7 1.438 1.962 1.635 0.001 0.009 -0.007 -6.7 6.2 -10.4 -0.1
H8 -1.227 0.324 -2.020 0.035 -0.019 0.003 -38.4 53.5 -42.6 1.2
H9 0.109 -0.776 -2.076 -0.025 0.000 0.015 169.3 -61.4 -96.3 2.8
H10 -2.250 -2.436 -2.486 -0.020 0.005 0.017 10.9 6.1 -12.8 0.2
H11 -1.171 -2.934 -0.411 -0.037 -0.003 0.000 4.6 18.0 -7.3 0.1
H12 -3.073 -1.467 -0.485 -0.035 -0.013 -0.028 37.8 11.2 -10.9 0.6
H13 2.557 -0.416 1.490 0.020 -0.019 -0.017 -52.2 43.0 -15.5 0.8
H14 2.763 2.304 2.212 0.007 -0.013 0.000 -6.0 6.3 -10.8 0.1
H15 1.136 2.866 0.479 -0.029 0.010 -0.035 14.9 -25.8 37.3 1.0
H16 0.462 2.065 2.734 0.020 0.011 0.016 0.0 2.5 -8.8 0.1

Sum of the work: 16.6 kJ/mol. Energy above the relaxed shape: 16.2 kJ/mol